Bonds broken and formed, calculated (isolated molecules, 298.15 K, bond dissociation enthalpies in kJ/mol, ±1.8 kJ/mol)

ClC=CCCl + Cl → ClCl + C=CCCl
Broken: Cl-C in ClC=CCCl 398, Cl-H in Cl 431
Formed: Cl-Cl in ClCl 242, C-H in C=CCCl 467
ΔH = 829 - 709 = 120 kJ/mol